# Conformers (computed, isolated molecules, atoms numbered as in the SMILES, hydrogens last, machine-learned potential, ±0.4 kJ/mol)

## CN(C)[C@H]1CN[C@H](Cl)O[C@H]1C(C)(C)CS(C)(=O)=O

| conformer | shape | ΔE (kJ/mol) |
| --- | --- | --- |
| 1 | C1-N2-C4-C5 79°; O9-C10-C11-C12 -68°; C10-C11-C14-S15 169°; C11-C14-S15-C16 -85°; N2 on C4 axial; Cl8 on C7 axial; C11 on C10 equatorial | 0.0 |
| 2 | C1-N2-C4-C5 -54°; O9-C10-C11-C12 177°; C10-C11-C14-S15 -162°; C11-C14-S15-C16 -169°; N2 on C4 axial; Cl8 on C7 axial; C11 on C10 equatorial | 2.2 |
| 3 | C1-N2-C4-C5 74°; O9-C10-C11-C12 49°; C10-C11-C14-S15 -176°; C11-C14-S15-C16 85°; N2 on C4 axial; Cl8 on C7 axial; C11 on C10 equatorial | 5.5 |
| 4 | C1-N2-C4-C5 74°; O9-C10-C11-C12 177°; C10-C11-C14-S15 -165°; C11-C14-S15-C16 87°; N2 on C4 axial; Cl8 on C7 axial; C11 on C10 equatorial | 6.4 |
| 5 | C1-N2-C4-C5 74°; O9-C10-C11-C12 53°; C10-C11-C14-S15 79°; C11-C14-S15-C16 -53°; N2 on C4 axial; Cl8 on C7 axial; C11 on C10 equatorial | 12.0 |

## CN(C)[C@H]1CN[C@@H](Cl)O[C@@H]1C(C)(C)CS(C)(=O)=O

| conformer | shape | ΔE (kJ/mol) |
| --- | --- | --- |
| 1 | C1-N2-C4-C5 73°; O9-C10-C11-C12 170°; C10-C11-C14-S15 74°; C11-C14-S15-C16 -150°; N2 on C4 equatorial; Cl8 on C7 axial; C11 on C10 equatorial | 0.0 |
| 2 | C1-N2-C4-C5 82°; O9-C10-C11-C12 -169°; C10-C11-C14-S15 -62°; C11-C14-S15-C16 -169° | 1.3 |
| 3 | C1-N2-C4-C5 76°; O9-C10-C11-C12 -52°; C10-C11-C14-S15 107°; C11-C14-S15-C16 -167° | 3.4 |
| 4 | C1-N2-C4-C5 77°; O9-C10-C11-C12 -73°; C10-C11-C14-S15 -167°; C11-C14-S15-C16 -165°; N2 on C4 equatorial; Cl8 on C7 axial; C11 on C10 equatorial | 3.5 |
| 5 | C1-N2-C4-C5 80°; O9-C10-C11-C12 -59°; C10-C11-C14-S15 167°; C11-C14-S15-C16 -86° | 6.9 |

## CCC[C@H](N)CC=O

| conformer | shape | ΔE (kJ/mol) |
| --- | --- | --- |
| 1 | C1-C2-C3-C4 -178°; C2-C3-C4-N5 -64°; C3-C4-N5-H17 -54°; C3-C4-C6-C7 67°; C4-C6-C7-O8 3° | 0.0 |
| 2 | C1-C2-C3-C4 -61°; C2-C3-C4-N5 -58°; C3-C4-N5-H17 -59°; C3-C4-C6-C7 -178°; C4-C6-C7-O8 -141° | 2.8 |
| 3 | C1-C2-C3-C4 174°; C2-C3-C4-N5 179°; C3-C4-N5-H17 51°; C3-C4-C6-C7 52°; C4-C6-C7-O8 -124° | 3.0 |
| 4 | C1-C2-C3-C4 -177°; C2-C3-C4-N5 -61°; C3-C4-N5-H17 -53°; C3-C4-C6-C7 -168°; C4-C6-C7-O8 126° | 3.8 |
| 5 | C1-C2-C3-C4 -177°; C2-C3-C4-N5 -66°; C3-C4-N5-H17 62°; C3-C4-C6-C7 -70°; C4-C6-C7-O8 124° | 4.8 |

## CC(=O)N[C@H]1C[C@H](C(C)(C)C)C(=O)O1

| conformer | shape | ΔE (kJ/mol) |
| --- | --- | --- |
| 1 | C1-C2-N4-C5 -171°; C2-N4-C5-C6 -52°; C6-C7-C8-C9 -68° | 0.0 |
| 2 | C1-C2-N4-C5 174°; C2-N4-C5-C6 77°; C6-C7-C8-C9 -69° | 0.6 |
| 3 | C1-C2-N4-C5 172°; C2-N4-C5-C6 150°; C6-C7-C8-C9 52° | 3.0 |
| 4 | C1-C2-N4-C5 -14°; C2-N4-C5-C6 175°; C6-C7-C8-C9 52° | 5.2 |
| 5 | C1-C2-N4-C5 -13°; C2-N4-C5-C6 167°; C6-C7-C8-C9 -56° | 5.8 |